## Bond strengths, computed (isolated molecules, 298.15 K, ±2 kJ/mol)

### c1cc2c(s1)CCNC2

bond,radicals formed,bond dissociation enthalpy (kJ/mol)
C-H,[c]1cc2c(s1)CCNC2 + [H],491.1
C-H,[c]1csc2c1CNCC2 + [H],481.0
N-H,c1cc2c(s1)CC[N]C2 + [H],398.8
C-H,[CH]1Cc2sccc2CN1 + [H],387.3
C-H,[CH]1CNCc2ccsc21 + [H],355.0
C-H,[CH]1NCCc2sccc21 + [H],336.6

### C#Cc1nnsc1C#N

bond,radicals formed,bond dissociation enthalpy (kJ/mol)
C-C,[C]#C + N#Cc1[c]nns1,597.1
C-H,[C]#Cc1nnsc1C#N + [H],563.9
C-C,C#Cc1[c]snn1 + [C]#N,562.0

### C#CC1CC(NC(C)=O)CO1

bond,radicals formed,bond dissociation enthalpy (kJ/mol)
C-H,[C]#CC1CC(NC(C)=O)CO1 + [H],554.7
C-C,[C]#C + CC(=O)NC1C[CH]OC1,495.2
N-H,C#CC1CC([N]C(C)=O)CO1 + [H],450.2
C-H,C#CC1[CH]C(NC(C)=O)CO1 + [H],422.1
C-H,C#CC1CC(NC([CH2])=O)CO1 + [H],411.8
C-N,C#CC1CC([NH])CO1 + C[C]=O,405.9
C-N,C#CC1C[CH]CO1 + CC([NH])=O,397.7
C-H,C#CC1C[C](NC(C)=O)CO1 + [H],396.5
C-H,C#CC1CC(NC(C)=O)[CH]O1 + [H],394.8
C-C,C#CC1CC(N[C]=O)CO1 + [CH3],371.9
C-H,C#C[C]1CC(NC(C)=O)CO1 + [H],345.6

### CC(C)(C)C=CC(F)C=O

bond,radicals formed,bond dissociation enthalpy (kJ/mol)
C-H,CC(C)(C)C=[C]C(F)C=O + [H],460.4
C-H,CC(C)(C)[C]=CC(F)C=O + [H],456.5
C-H,[CH2]C(C)(C)C=CC(F)C=O + [H],428.6
C-C,C[C](C)C + [CH]=CC(F)C=O,416.8
C-C,[CH]=CC(C)(C)C + O=C[CH]F,384.8
C-F,CC(C)(C)C=C[CH]C=O + [F],376.8
C-H,CC(C)(C)C=CC(F)[C]=O + [H],375.3
C-H,CC(C)(C)C=C[C](F)C=O + [H],320.4
C-C,[CH3] + C[C](C)C=CC(F)C=O,305.8
C-C,CC(C)(C)C=C[CH]F + [CH]=O,282.1

### CCc1ccc(C(C)(C)C)cn1

bond,radicals formed,bond dissociation enthalpy (kJ/mol)
C-H,CCc1[c]cc(C(C)(C)C)cn1 + [H],469.7
C-H,CCc1c[c]c(C(C)(C)C)cn1 + [H],462.4
C-H,CCc1ccc(C(C)(C)C)[c]n1 + [H],439.1
C-H,[CH2]C(C)(C)c1ccc(CC)nc1 + [H],427.3
C-H,[CH2]Cc1ccc(C(C)(C)C)cn1 + [H],426.0
C-C,CCc1cc[c]cn1 + C[C](C)C,415.1
C-C,[CH2]C + CC(C)(C)c1cc[c]nc1,413.5
C-H,C[CH]c1ccc(C(C)(C)C)cn1 + [H],366.1
C-C,[CH3] + [CH2]c1ccc(C(C)(C)C)cn1,329.6
C-C,CCc1ccc([C](C)C)cn1 + [CH3],318.3

### CC(=O)NC1CCCC(NC(C)=O)O1

bond,radicals formed,bond dissociation enthalpy (kJ/mol)
N-H,CC(=O)[N]C1CCCC(NC(C)=O)O1 + [H],454.1
C-H,CC(=O)NC1[CH]CCC(NC(C)=O)O1 + [H],420.0
C-H,CC(=O)NC1C[CH]CC(NC(C)=O)O1 + [H],415.6
C-H,[CH2]C(=O)NC1CCCC(NC(C)=O)O1 + [H],412.1
C-N,CC([NH])=O + CC(=O)NC1CCC[CH]O1,404.4
C-N,C[C]=O + CC(=O)NC1CCCC([NH])O1,397.1
C-H,CC(=O)N[C]1CCCC(NC(C)=O)O1 + [H],391.1
C-C,[CH3] + CC(=O)NC1CCCC(N[C]=O)O1,369.4